# Heats of reaction (computed, gas phase, 298.15 K, ±1.5 to 4 kJ/mol)

reaction	reaction enthalpy (kJ/mol)
C=CCC[N+](C)(C)[O-] + O (water) = CC(O)CC[N+](C)(C)[O-]	-83
C=CCC[N+](C)(C)[O-] + Br (hydrogen bromide) = C[N+](C)([O-])CCCCBr	-76
C=CCC[N+](C)(C)[O-] + C (methane) = C=CCC (1-butene) + C[N+](C)(C)[O-]	18
C=CCC[N+](C)(C)[O-] + [H][H] (hydrogen) = CCCC[N+](C)(C)[O-]	-125
C=CCC[N+](C)(C)[O-] + O (water) = C[N+](C)([O-])CCCCO	-57
C=CCC[N+](C)(C)[O-] + ClCl (chlorine) = C=CCC[N+](C)([O-])CCl + Cl (hydrogen chloride)	-123
C=CCC[N+](C)(C)[O-] + C=CC=C (1,3-butadiene) = C[N+](C)([O-])CCC1CC=CCC1	-165
C=CCC[N+](C)(C)[O-] + Cl (hydrogen chloride) = CC(Cl)CC[N+](C)(C)[O-]	-78
Cc1ccc(CCC=O)cc1 + NO (hydroxylamine) = Cc1ccc(CCC=NO)cc1 + O (water)	-52
Cc1ccc(CCC=O)cc1 + ClCl (chlorine) = Cc1ccc(CCC=O)cc1Cl + Cl (hydrogen chloride)	-127
Cc1ccc(CCC=O)cc1 + CN (methylamine) = CN=CCCc1ccc(C)cc1 + O (water)	-18
Cc1ccc(CCC=O)cc1 + OO (hydrogen peroxide) = Cc1ccc(CCC(=O)O)cc1 + O (water)	-371
Cc1ccc(CCC=O)cc1 + C (methane) = CC=O (acetaldehyde) + CCc1ccc(C)cc1	12
Cc1ccc(CCC=O)cc1 + C#N (hydrogen cyanide) = Cc1ccc(CCC(O)C#N)cc1	-61
Cc1ccc(CCC=O)cc1 + ClCl (chlorine) = O=CCCc1ccc(CCl)cc1 + Cl (hydrogen chloride)	-115
Cc1ccc(CCC=O)cc1 + O[N+](=O)[O-] (nitric acid) = Cc1ccc(CCC=O)cc1[N+](=O)[O-] + O (water)	-123
BCC#C + C (methane) = BCC + C#C (acetylene)	34
BCC#C + C (methane) = BC + C#CC (propyne)	3
BCC#C + [H][H] (hydrogen) = BCC=C	-170
CC(=O)C=CCC=O + O (water) = CC(=O)C(O)CCC=O	-50
CC(=O)C=CCC=O + OO (hydrogen peroxide) = CC(=O)C=CCC(=O)O + O (water)	-371
CC(=O)C=CCC=O + C=CC=C (1,3-butadiene) = CC(=O)C1CC=CCC1CC=O	-161
CC(=O)C=CCC=O + C (methane) = C=O (formaldehyde) + CCC=CC(C)=O	40
CC(=O)C=CCC=O + C (methane) = C=CC(C)=O + CCC=O (propanal)	18
CC(=O)C=CCC=O + CO (methanol) = COC(O)CC=CC(C)=O	-56
CC(=O)C=CCC=O + Br (hydrogen bromide) = CC(=O)CC(Br)CC=O	-66
CC(=O)C=CCC=O + NO (hydroxylamine) = CC(=O)C=CCC=NO + O (water)	-54
O=C(C=CC(O)Oc1ccccc1)C1CC1 + [H][H] (hydrogen) = CC(C)C(=O)C=CC(O)Oc1ccccc1	-145
O=C(C=CC(O)Oc1ccccc1)C1CC1 + O[N+](=O)[O-] (nitric acid) = O=C(C=CC(O)Oc1cccc([N+](=O)[O-])c1)C1CC1 + O (water)	-128
O=C(C=CC(O)Oc1ccccc1)C1CC1 + [H][H] (hydrogen) = OC(C=CC(O)C1CC1)Oc1ccccc1	-39
O=C(C=CC(O)Oc1ccccc1)C1CC1 + Cl (hydrogen chloride) = O=C(C(Cl)CC(O)Oc1ccccc1)C1CC1	-59
O=C(C=CC(O)Oc1ccccc1)C1CC1 + [H][H] (hydrogen) = O=C(CCC(O)Oc1ccccc1)C1CC1	-141
O=C(C=CC(O)Oc1ccccc1)C1CC1 + ClCl (chlorine) = O=C(C=CC(O)(Cl)Oc1ccccc1)C1CC1 + Cl (hydrogen chloride)	-128
O=C(C=CC(O)Oc1ccccc1)C1CC1 + C#N (hydrogen cyanide) = N#CC(O)(C=CC(O)Oc1ccccc1)C1CC1	-28
O=C(C=CC(O)Oc1ccccc1)C1CC1 + O[N+](=O)[O-] (nitric acid) = O=C(C=CC(O)Oc1ccc([N+](=O)[O-])cc1)C1CC1 + O (water)	-132
NC(=O)C1CCC1 (carbamoylcyclobutane) + [H][H] (hydrogen) = CCC(C)C(N)=O	-149
NC(=O)C1CCC1 (carbamoylcyclobutane) + ClCl (chlorine) = NC(=O)C1CCC1Cl + Cl (hydrogen chloride)	-137
NC(=O)C1CCC1 (carbamoylcyclobutane) + ClCl (chlorine) = NC(=O)C1CC(Cl)C1 + Cl (hydrogen chloride)	-133
NC(=O)C1CCC1 (carbamoylcyclobutane) + C (methane) = CC1CCC1 (methylcyclobutane) + NC=O (formamide)	36
NC(=O)C1CCC1 (carbamoylcyclobutane) + O (water) = N (ammonia) + O=C(O)C1CCC1 (carboxycyclobutane)	3
NC(=O)C1CCC1 (carbamoylcyclobutane) + [H][H] (hydrogen) = CCCCC(N)=O	-144
C=C(C)CC(O)=CS(C)=O + ClCl (chlorine) = C=C(C)C(Cl)C(O)=CS(C)=O + Cl (hydrogen chloride)	-110
C=C(C)CC(O)=CS(C)=O + C=CC=C (1,3-butadiene) = C=C(C)CC1(O)CC=CCC1S(C)=O	-143
C=C(C)CC(O)=CS(C)=O + Cl (hydrogen chloride) = C=C(C)CC(O)C(Cl)S(C)=O	-14
C=C(C)CC(O)=CS(C)=O + C (methane) = C=C(C)CC + CS(=O)C=CO	37
C=C(C)CC(O)=CS(C)=O + [H][H] (hydrogen) = C=C(C)CC(O)CS(C)=O	-85
C=C(C)CC(O)=CS(C)=O + BrBr (bromine) = CS(=O)C=C(O)CC(C)(Br)CBr	-118
C=C(C)CC(O)=CS(C)=O + O (water) = CC(CO)CC(O)=CS(C)=O	-34
C=C(C)CC(O)=CS(C)=O + Br (hydrogen bromide) = C=C(C)CC(O)C(Br)S(C)=O	-20